Conformers (calculated, gas phase, atoms numbered as in the SMILES, hydrogens last, machine-learned potential, ±0.4 kJ/mol):

NC[C@H]1Oc2c(ccc(F)c2C[C@H]2CNc3ncsc32)[C@H]1C(N)=O

| conformer | shape | relative energy (kJ/mol) |
| --- | --- | --- |
| 1 | H25-N1-C2-C3 63°; N1-C2-C3-O4 176°; C9-C11-C12-C13 -92°; C11-C12-C13-C14 -62°; C6-C21-C22-N23 30°; hydrogen bond N1-H···O24 2.28 Å | 0.00 |
| 2 | H25-N1-C2-C3 -70°; N1-C2-C3-O4 60°; C9-C11-C12-C13 -84°; C11-C12-C13-C14 -164°; C6-C21-C22-N23 17° | 6.83 |
| 3 | H25-N1-C2-C3 62°; N1-C2-C3-O4 169°; C9-C11-C12-C13 -78°; C11-C12-C13-C14 -171°; C6-C21-C22-N23 20°; hydrogen bond N1-H···O24 2.19 Å | 9.41 |
| 4 | H25-N1-C2-C3 -64°; N1-C2-C3-O4 169°; C9-C11-C12-C13 -80°; C11-C12-C13-C14 -166°; C6-C21-C22-N23 -172°; hydrogen bond N23-H···N1 2.07 Å | 13.32 |
| 5 | H25-N1-C2-C3 63°; N1-C2-C3-O4 58°; C9-C11-C12-C13 -76°; C11-C12-C13-C14 -178°; C6-C21-C22-N23 20° | 15.26 |

NC[C@H]1Oc2c(ccc(F)c2C[C@H]2CNc3ncsc32)[C@@H]1C(N)=O

| conformer | shape | relative energy (kJ/mol) |
| --- | --- | --- |
| 1 | H25-N1-C2-C3 -171°; N1-C2-C3-O4 -61°; C9-C11-C12-C13 -68°; C11-C12-C13-C14 -165°; C6-C21-C22-N23 -6° | 0.00 |
| 2 | H25-N1-C2-C3 -70°; N1-C2-C3-O4 172°; C9-C11-C12-C13 -77°; C11-C12-C13-C14 -169°; C6-C21-C22-N23 -21° | 5.96 |
| 3 | H25-N1-C2-C3 -86°; N1-C2-C3-O4 173°; C9-C11-C12-C13 -96°; C11-C12-C13-C14 -71°; C6-C21-C22-N23 -177°; hydrogen bond N23-H···N1 2.12 Å | 9.74 |
| 4 | H25-N1-C2-C3 179°; N1-C2-C3-O4 -177°; C9-C11-C12-C13 106°; C11-C12-C13-C14 -174°; C6-C21-C22-N23 90° | 12.74 |
| 5 | H25-N1-C2-C3 103°; N1-C2-C3-O4 179°; C9-C11-C12-C13 -105°; C11-C12-C13-C14 69°; C6-C21-C22-N23 -164°; hydrogen bond N23-H···N1 2.09 Å | 12.83 |

N[C@H]1[C@H]2CSC[C@H]2C[C@H]1C(F)(F)F

| conformer | shape | relative energy (kJ/mol) |
| --- | --- | --- |
| 1 | H14-N1-C2-C3 -173°; C8-C9-C10-F11 55° | 0.00 |
| 2 | H14-N1-C2-C3 173°; C8-C9-C10-F11 64° | 0.07 |
| 3 | H14-N1-C2-C3 59°; C8-C9-C10-F11 60° | 5.79 |
| 4 | H14-N1-C2-C3 53°; C8-C9-C10-F11 175° | 11.17 |
| 5 | H14-N1-C2-C3 -60°; C8-C9-C10-F11 179° | 15.69 |